Proton affinities, computed (gas phase, 298.15 K, from a machine-learned potential, ±3 kJ/mol):

**CS(=O)(=O)COc1cocn1**

ion formed	atom	proton affinity (kJ/mol)
CS(=O)(=O)COc1coc[nH+]1	N	896

**CS(=O)(=O)CS(=O)(=O)C1Nc2ncc(OCBr)cc2O1**

ion formed	atom	proton affinity (kJ/mol)
CS(=O)(=O)CS(=O)(=O)C1Nc2[nH+]cc(OCBr)cc2O1	N	917
CS(=O)(=O)CS(=O)(=O)C1[NH2+]c2ncc(OCBr)cc2O1	N	863
CS(=O)(=[OH+])CS(=O)(=O)C1Nc2ncc(OCBr)cc2O1	O	807
CS(=O)(=O)CS(=O)(=O)C1Nc2ncc([OH+]CBr)cc2O1	O	750

**CS(=O)(=O)c1c(C(Br)c2ccns2)nnn1C(=O)Oc1ccco1**

ion formed	atom	proton affinity (kJ/mol)
CS(=O)(=O)c1c(C(Br)c2cc[nH+]s2)nnn1C(=O)Oc1ccco1	N	923
CS(=O)(=O)c1c(C(Br)c2ccns2)[nH+]nn1C(=O)Oc1ccco1	N	870
CS(=O)(=O)c1c(C(Br)c2ccns2)n[nH+]n1C(=O)Oc1ccco1	N	821
CS(=O)(=O)c1c(C(Br)c2ccns2)nnn1C(=[OH+])Oc1ccco1	O	806
CS(=O)(=[OH+])c1c(C(Br)c2ccns2)nnn1C(=O)Oc1ccco1	O	804

**CS(=O)(=O)c1c(CO)ccc(C(=O)O)c1C(=O)CC#CO**

ion formed	atom	proton affinity (kJ/mol)
CS(=O)(=[OH+])c1c(CO)ccc(C(=O)O)c1C(=O)CC#CO	O	857
CS(=O)(=O)c1c(CO)ccc(C(O)=[OH+])c1C(=O)CC#CO	O	851

**CS(=O)(=O)c1c(Cl)nsc1Cl**

ion formed	atom	proton affinity (kJ/mol)
CS(=O)(=O)c1c(Cl)[nH+]sc1Cl	N	823
CS(=O)(=[OH+])c1c(Cl)nsc1Cl	O	794

**CS(=O)(=O)c1c(OC(CC(N)=O)S(C)(=O)=O)nsc1Br**

ion formed	atom	proton affinity (kJ/mol)
CS(=O)(=O)c1c(OC(CC(N)=O)S(C)(=O)=O)[nH+]sc1Br	N	910
CS(=O)(=O)c1c(OC(CC(N)=[OH+])S(C)(=O)=O)nsc1Br	O	908
CS(=O)(=O)c1c(OC(CC(N)=O)S(C)(=O)=[OH+])nsc1Br	O	891
CS(=O)(=O)C(CC(N)=O)Oc1nsc(Br)c1S(C)(=O)=[OH+]	O	880

**CS(=O)(=O)c1c([N+](=O)[O-])nnn1CC(Cl)=CC1CCCNC1**

ion formed	atom	proton affinity (kJ/mol)
CS(=O)(=O)c1c([N+](=O)[O-])nnn1CC(Cl)=CC1CCC[NH2+]C1	N	973
CS(=O)(=O)c1c([N+](=O)[O-])[nH+]nn1CC(Cl)=CC1CCCNC1	N	856
CS(=O)(=O)c1c([N+](=O)[O-])n[nH+]n1CC(Cl)=CC1CCCNC1	N	817

**CS(=O)(=O)c1c[nH]nn1**

ion formed	atom	proton affinity (kJ/mol)
CS(=O)(=O)c1c[nH]n[nH+]1	N	863
CS(=O)(=[OH+])c1c[nH]nn1	O	812
CS(=O)(=O)c1c[nH][nH+]n1	N	807

**CS(=O)(=O)c1cc(C=Nc2cnoc2)nn1CO**

ion formed	atom	proton affinity (kJ/mol)
CS(=O)(=O)c1cc(C=[NH+]c2cnoc2)nn1CO	N	907
CS(=O)(=O)c1cc(C=Nc2cnoc2)[nH+]n1CO	N	881
CS(=O)(=O)c1cc(C=Nc2c[nH+]oc2)nn1CO	N	863
CS(=O)(=[OH+])c1cc(C=Nc2cnoc2)nn1CO	O	819

**CS(=O)(=O)c1cc(CN)cc(O)c1C(=O)OC1CCCOC1**

ion formed	atom	proton affinity (kJ/mol)
CS(=O)(=O)c1cc(C[NH3+])cc(O)c1C(=O)OC1CCCOC1	N	915
CS(=O)(=[OH+])c1cc(CN)cc(O)c1C(=O)OC1CCCOC1	O	897
CS(=O)(=O)c1cc(CN)cc(O)c1C(=[OH+])OC1CCCOC1	O	881

**CS(=O)(=O)c1cc(F)cc2ncncc12**

ion formed	atom	proton affinity (kJ/mol)
CS(=O)(=O)c1cc(F)cc2nc[nH+]cc12	N	898
CS(=O)(=O)c1cc(F)cc2[nH+]cncc12	N	884
CS(=O)(=[OH+])c1cc(F)cc2ncncc12	O	788